Bonds broken and formed (calculated, isolated molecules, 298.15 K, bond dissociation enthalpies in kcal/mol, machine-learned potential, ±0.6 kcal/mol)

COC(=O)C1CCC(C(C)C)CC1 + O -> COC(=O)O + CC(C)C1CCCCC1; broken C-C in COC(=O)C1CCC(C(C)C)CC1 92.9, O-H in O 118.6; formed C-O in COC(=O)O 111.9, C-H in CC(C)C1CCCCC1 99.0; ΔH 211.5 - 210.9 = 0.6 kcal/mol

CC(=O)OC(C)CC(=O)O + CCl -> CC + CC(=O)OC(Cl)CC(=O)O; broken C-C in CC(=O)OC(C)CC(=O)O 90.8, C-Cl in CCl 83.6; formed C-C in CC 90.0, C-Cl in CC(=O)OC(Cl)CC(=O)O 83.5; ΔH 174.4 - 173.5 = 0.9 kcal/mol

NC(C(=O)NCC(=O)O)c1ccncc1 + OO -> NC(C(=O)O)c1ccncc1 + O=C(O)CNO; broken C-N in NC(C(=O)NCC(=O)O)c1ccncc1 99.7, O-O in OO 50.1; formed C-O in NC(C(=O)O)c1ccncc1 108.9, N-O in O=C(O)CNO 62.7; ΔH 149.8 - 171.6 = -21.8 kcal/mol

C=CCC=Cc1cccc(C(C)=O)c1 + CCl -> C=CCC=Cc1cccc(C)c1 + CC(=O)Cl; broken C-C in C=CCC=Cc1cccc(C(C)=O)c1 97.8, C-Cl in CCl 83.6; formed C-C in C=CCC=Cc1cccc(C)c1 103.0, C-Cl in CC(=O)Cl 84.2; ΔH 181.4 - 187.2 = -5.8 kcal/mol